Bond dissociation enthalpies of ONC1CCNCC1, computed (gas phase, 298.15 K, ±0.5 kcal/mol):

| bond | radicals formed | bond dissociation enthalpy (kcal/mol) |
| --- | --- | --- |
| N-O | [OH] + [NH]C1CCNCC1 | 63.5 |
| C-N | [NH]O + [CH]1CCNCC1 | 70.7 |
| O-H | [O]NC1CCNCC1 + [H] | 75.1 |
| N-H | O[N]C1CCNCC1 + [H] | 81.0 |
| C-H | ON[C]1CCNCC1 + [H] | 93.6 |
| C-H | ONC1[CH]CNCC1 + [H] | 100.6 |
| C-H | ONC1C[CH]NCC1 + [H] | 91.4 |
| N-H | ONC1CC[N]CC1 + [H] | 95.1 |